# Conformers, computed (isolated molecules, atoms numbered as in the SMILES, hydrogens last, machine-learned potential, ±0.004 eV)

## C=C[C@H](C=O)C[C@@H](C=C)c1ccc(F)cc1

conformer: shape | energy above the lowest (eV)
1: C1-C2-C3-C4 -106°; C2-C3-C4-O5 -123°; C2-C3-C6-C7 -64°; C3-C6-C7-C8 179°; C6-C7-C8-C9 3° | 0.000
2: C1-C2-C3-C4 -126°; C2-C3-C4-O5 -9°; C2-C3-C6-C7 -66°; C3-C6-C7-C8 173°; C6-C7-C8-C9 129° | 0.043
3: C1-C2-C3-C4 -109°; C2-C3-C4-O5 -112°; C2-C3-C6-C7 -174°; C3-C6-C7-C8 59°; C6-C7-C8-C9 -117° | 0.047
4: C1-C2-C3-C4 25°; C2-C3-C4-O5 -115°; C2-C3-C6-C7 -169°; C3-C6-C7-C8 60°; C6-C7-C8-C9 -116° | 0.074
5: C1-C2-C3-C4 -118°; C2-C3-C4-O5 132°; C2-C3-C6-C7 -172°; C3-C6-C7-C8 68°; C6-C7-C8-C9 -109° | 0.088

## C=C[C@H](CC#N)C[C@H](C=C)C(=O)OC

1: C1-C2-C3-C4 -117°; C2-C3-C4-C5 -62°; C2-C3-C7-C8 -65°; C3-C7-C8-C9 -66°; C7-C8-C9-C10 115° | 0.000
2: C1-C2-C3-C4 -116°; C2-C3-C4-C5 63°; C2-C3-C7-C8 -63°; C3-C7-C8-C9 -167°; C7-C8-C9-C10 121° | 0.022
3: C1-C2-C3-C4 -121°; C2-C3-C4-C5 173°; C2-C3-C7-C8 -70°; C3-C7-C8-C9 -71°; C7-C8-C9-C10 -15° | 0.030
4: C1-C2-C3-C4 -113°; C2-C3-C4-C5 63°; C2-C3-C7-C8 -62°; C3-C7-C8-C9 -64°; C7-C8-C9-C10 121° | 0.043
5: C1-C2-C3-C4 -117°; C2-C3-C4-C5 -64°; C2-C3-C7-C8 -75°; C3-C7-C8-C9 -176°; C7-C8-C9-C10 123° | 0.045